Reaction thermochemistry (computed, isolated molecules, 298.15 K, ±0.6 kcal/mol):

| reaction | type | ΔH (kcal/mol) |
| --- | --- | --- |
| O=C(O)CNC(=O)CC1CC1 + CN (methylamine) → CNC(=O)CNC(=O)CC1CC1 + O (water) | condensation of the acid with methylamine | -8.3 |
| O=C(O)CNC(=O)CC1CC1 + CO (methanol) → COC(=O)CNC(=O)CC1CC1 + O (water) | esterification with methanol | -5.2 |
| O=C(O)CNC(=O)CC1CC1 + [H][H] (hydrogen) → CC(C)CC(=O)NCC(=O)O | opening of the three-membered ring with hydrogen | -37.8 |
| O=C(O)CNC(=O)CC1CC1 + C (methane) → CC(=O)O (acetic acid) + CNC(=O)CC1CC1 | exchange of groups with methane | 3.7 |
| O=C(O)CNC(=O)CC1CC1 + [H][H] (hydrogen) → CCCCC(=O)NCC(=O)O | opening of the three-membered ring with hydrogen | -35.5 |
| O=C(O)CNC(=O)CC1CC1 + ClCl (chlorine) → O=C(O)CNC(=O)CC1CC1Cl + Cl (hydrogen chloride) | chlorination of a saturated carbon | -27.8 |
| O=C(O)CNC(=O)CC1CC1 + ClCl (chlorine) → O=C(O)CNC(=O)CC1(Cl)CC1 + Cl (hydrogen chloride) | chlorination of a saturated carbon | -28.3 |
| O=C(O)CNC(=O)CC1CC1 + O (water) → NCC(=O)O (glycine) + O=C(O)CC1CC1 (carboxymethylcyclopropane) | hydrolysis of the C(=O)-N bond | 6.2 |
| O=C(O)CNC(=O)CF + CO (methanol) → COC(=O)CNC(=O)CF + O (water) | esterification with methanol | -5.3 |
| O=C(O)CNC(=O)CF + C (methane) → CCNC(=O)CF + O=CO (formic acid) | exchange of groups with methane | 8.1 |
| O=C(O)CNC(=O)CF + ClCl (chlorine) → O=C(O)CNC(=O)C(F)Cl + Cl (hydrogen chloride) | chlorination of a saturated carbon | -26.8 |
| O=C(O)CNC(=O)CF + C (methane) → CC(=O)NCC(=O)O + CF (fluoromethane) | exchange of groups with methane | 3.8 |
| O=C(O)CNC(=O)CF + CN (methylamine) → CNC(=O)CNC(=O)CF + O (water) | condensation of the acid with methylamine | -8.3 |
| O=C(O)CNC(=O)CF + O (water) → NCC(=O)O (glycine) + O=C(O)CF | hydrolysis of the C(=O)-N bond | 9.3 |
| O=C(O)CNC(=O)CF → CNC(=O)CF + O=C=O (carbon dioxide) | loss of carbon dioxide | -6.4 |
| O=C(O)CNC(=O)CF + ClCl (chlorine) → O=C(CF)NC(Cl)C(=O)O + Cl (hydrogen chloride) | chlorination of a saturated carbon | -25.9 |
| O=C(O)CNC(=O)CN[N+](=O)[O-] + C (methane) → CC(=O)O (acetic acid) + CNC(=O)CN[N+](=O)[O-] | exchange of groups with methane | 3.1 |
| O=C(O)CNC(=O)CN[N+](=O)[O-] + CN (methylamine) → CNC(=O)CNC(=O)CN[N+](=O)[O-] + O (water) | condensation of the acid with methylamine | -8.2 |
| O=C(O)CNC(=O)CN[N+](=O)[O-] + C (methane) → CC(=O)NCC(=O)O + CN[N+](=O)[O-] | exchange of groups with methane | 3.2 |
| O=C(O)CNC(=O)CN[N+](=O)[O-] + ClCl (chlorine) → O=C(O)CNC(=O)C(Cl)N[N+](=O)[O-] + Cl (hydrogen chloride) | chlorination of a saturated carbon | -24.5 |
| O=C(O)CNC(=O)CN[N+](=O)[O-] → CNC(=O)CN[N+](=O)[O-] + O=C=O (carbon dioxide) | loss of carbon dioxide | -6.0 |
| O=C(O)CNC(=O)CN[N+](=O)[O-] + ClCl (chlorine) → O=C(CN[N+](=O)[O-])NC(Cl)C(=O)O + Cl (hydrogen chloride) | chlorination of a saturated carbon | -25.2 |
| O=C(O)CNC(=O)CN[N+](=O)[O-] + O (water) → NCC(=O)O (glycine) + O=C(O)CN[N+](=O)[O-] | hydrolysis of the C(=O)-N bond | 6.8 |
| O=C(O)CNC(=O)CN[N+](=O)[O-] + CO (methanol) → COC(=O)CNC(=O)CN[N+](=O)[O-] + O (water) | esterification with methanol | -5.4 |
| O=C(O)CNC(=O)CO + C (methane) → CC(=O)NCC(=O)O + CO (methanol) | exchange of groups with methane | 6.1 |
| O=C(O)CNC(=O)CO + ClCl (chlorine) → O=C(CO)NC(Cl)C(=O)O + Cl (hydrogen chloride) | chlorination of a saturated carbon | -25.9 |
| O=C(O)CNC(=O)CO + C (methane) → CC(=O)O (acetic acid) + CNC(=O)CO | exchange of groups with methane | 3.3 |
| O=C(O)CNC(=O)CO + CN (methylamine) → CNC(=O)CNC(=O)CO + O (water) | condensation of the acid with methylamine | -8.0 |
| O=C(O)CNC(=O)CO → CNC(=O)CO + O=C=O (carbon dioxide) | loss of carbon dioxide | -5.8 |
| O=C(O)CNC(=O)CO + CO (methanol) → COC(=O)CNC(=O)CO + O (water) | esterification with methanol | -5.3 |
| O=C(O)CNC(=O)CO → O=CC(=O)NCC(=O)O + [H][H] (hydrogen) | loss of hydrogen from the alcohol | 21.6 |
| O=C(O)CNC(=O)CO + ClCl (chlorine) → O=C(O)CNC(=O)C(O)Cl + Cl (hydrogen chloride) | chlorination of a saturated carbon | -31.7 |
| O=C(O)CNC(=O)COP(=O)(O)O + O (water) → NCC(=O)O (glycine) + O=C(O)COP(=O)(O)O | hydrolysis of the C(=O)-N bond | 9.6 |
| O=C(O)CNC(=O)COP(=O)(O)O + ClCl (chlorine) → O=C(O)CNC(=O)C(Cl)OP(=O)(O)O + Cl (hydrogen chloride) | chlorination of a saturated carbon | -25.6 |
| O=C(O)CNC(=O)COP(=O)(O)O + O (water) → O=C(O)CNC(=O)CO + O=P(O)(O)O (phosphoric acid) | hydrolysis of the phosphate | 6.2 |
| O=C(O)CNC(=O)COP(=O)(O)O + ClCl (chlorine) → O=C(COP(=O)(O)O)NC(Cl)C(=O)O + Cl (hydrogen chloride) | chlorination of a saturated carbon | -23.1 |
| O=C(O)CNC(=O)COP(=O)(O)O + CN (methylamine) → CNC(=O)CNC(=O)COP(=O)(O)O + O (water) | condensation of the acid with methylamine | -4.7 |
| O=C(O)CNC(=O)COP(=O)(O)O + C (methane) → CC(=O)O (acetic acid) + CNC(=O)COP(=O)(O)O | exchange of groups with methane | 5.1 |
| O=C(O)CNC(=O)COP(=O)(O)O + C (methane) → CC(=O)NCC(=O)O + COP(=O)(O)O (methyl phosphate) | exchange of groups with methane | 9.0 |
| O=C(O)CNC(=O)COP(=O)(O)O → CNC(=O)COP(=O)(O)O + O=C=O (carbon dioxide) | loss of carbon dioxide | -4.0 |
| O=C(O)CNC(=O)CS + C (methane) → CCNC(=O)CS + O=CO (formic acid) | exchange of groups with methane | 8.1 |
| O=C(O)CNC(=O)CS → CNC(=O)CS + O=C=O (carbon dioxide) | loss of carbon dioxide | -6.4 |
| O=C(O)CNC(=O)CS + CN (methylamine) → CNC(=O)CNC(=O)CS + O (water) | condensation of the acid with methylamine | -7.2 |
| O=C(O)CNC(=O)CS + C (methane) → CCS + O=CNCC(=O)O | exchange of groups with methane | 8.1 |
| O=C(O)CNC(=O)CS + ClCl (chlorine) → O=C(CS)NC(Cl)C(=O)O + Cl (hydrogen chloride) | chlorination of a saturated carbon | -26.6 |
| O=C(O)CNC(=O)CS + O (water) → NCC(=O)O (glycine) + O=C(O)CS | hydrolysis of the C(=O)-N bond | 7.4 |
| O=C(O)CNC(=O)CS + ClCl (chlorine) → O=C(O)CNC(=O)C(S)Cl + Cl (hydrogen chloride) | chlorination of a saturated carbon | -25.1 |
| O=C(O)CNC(=O)CS + CO (methanol) → COC(=O)CNC(=O)CS + O (water) | esterification with methanol | -5.5 |
| O=C(O)CNC(=O)C[N+](=O)[O-] + C (methane) → CC(=O)NCC(=O)O + C[N+](=O)[O-] (nitromethane) | exchange of groups with methane | -0.4 |
| O=C(O)CNC(=O)C[N+](=O)[O-] + ClCl (chlorine) → O=C(C[N+](=O)[O-])NC(Cl)C(=O)O + Cl (hydrogen chloride) | chlorination of a saturated carbon | -24.4 |
| O=C(O)CNC(=O)C[N+](=O)[O-] + 3 [H][H] (hydrogen) → NCC(=O)NCC(=O)O + 2 O (water) | reduction of the nitro group with hydrogen | -108.8 |
| O=C(O)CNC(=O)C[N+](=O)[O-] → CNC(=O)C[N+](=O)[O-] + O=C=O (carbon dioxide) | loss of carbon dioxide | -7.1 |
| O=C(O)CNC(=O)C[N+](=O)[O-] + O (water) → NCC(=O)O (glycine) + O=C(O)C[N+](=O)[O-] | hydrolysis of the C(=O)-N bond | 8.2 |
| O=C(O)CNC(=O)C[N+](=O)[O-] + ClCl (chlorine) → O=C(O)CNC(=O)C(Cl)[N+](=O)[O-] + Cl (hydrogen chloride) | chlorination of a saturated carbon | -22.2 |
| O=C(O)CNC(=O)C[N+](=O)[O-] + C (methane) → CC(=O)O (acetic acid) + CNC(=O)C[N+](=O)[O-] | exchange of groups with methane | 2.0 |
| O=C(O)CNC(=O)C[N+](=O)[O-] + CN (methylamine) → CNC(=O)CNC(=O)C[N+](=O)[O-] + O (water) | condensation of the acid with methylamine | -6.6 |
| O=CCC(=O)NCBr + ClCl (chlorine) → O=CCC(=O)NC(Cl)Br + Cl (hydrogen chloride) | chlorination of a saturated carbon | -24.8 |
| O=CCC(=O)NCBr + O (water) → NCBr + O=CCC(=O)O | hydrolysis of the C(=O)-N bond | 4.0 |
| O=CCC(=O)NCBr + C (methane) → C=O (formaldehyde) + CCC(=O)NCBr | exchange of groups with methane | 10.0 |
| O=CCC(=O)NCBr + C (methane) → CC(=O)NCBr + CC=O (acetaldehyde) | exchange of groups with methane | 1.9 |
| O=CCC(=O)NCBr + C#N (hydrogen cyanide) → N#CC(O)CC(=O)NCBr | addition of hydrogen cyanide to the carbonyl group | -14.7 |
| O=CCC(=O)NCBr + Cl (hydrogen chloride) → O=CCC(=O)NCCl + Br (hydrogen bromide) | exchange of bromine for chlorine | 2.2 |
| O=CCC(=O)NCBr + OO (hydrogen peroxide) → O=C(O)CC(=O)NCBr + O (water) | oxidation of the C(=O)-H group with hydrogen peroxide | -88.7 |
| O=CCC(=O)NCBr + O (water) → O=C(CC(O)O)NCBr | hydration of the carbonyl group | -9.8 |